## Calculated bond strengths (isolated molecules, 298.15 K, some bonds left out, ±0.5 kcal/mol)

### CC#CCC(O)[Si](C)(C)C

bond	radicals formed	bond dissociation enthalpy (kcal/mol)
C-C	[CH3] + [C]#CCC(O)[Si](C)(C)C	124.9
C-C	[C]#CC + [CH2]C(O)[Si](C)(C)C	122.9
C-C	[CH2]C#CC + C[Si](C)(C)[CH]O	70.8
C-O	CC#CC[CH][Si](C)(C)C + [OH]	90.2
C-Si	CC#CC[CH]O + C[Si](C)C	82.9
C-Si	CC#CCC(O)[Si](C)C + [CH3]	93.5
C-H	[CH2]C#CCC(O)[Si](C)(C)C + [H]	91.0
C-H	CC#C[CH]C(O)[Si](C)(C)C + [H]	87.4
C-H	CC#CC[C](O)[Si](C)(C)C + [H]	89.4
O-H	CC#CCC([O])[Si](C)(C)C + [H]	95.6
C-H	[CH2][Si](C)(C)C(O)CC#CC + [H]	101.4

### CN(C)c1cc(S)n[nH]1

bond	radicals formed	bond dissociation enthalpy (kcal/mol)
C-N	[CH3] + C[N]c1cc(S)n[nH]1	65.5
C-N	C[N]C + Sc1c[c][nH]n1	101.7
C-S	CN(C)c1c[c]n[nH]1 + [SH]	91.8
C-H	[CH2]N(C)c1cc(S)n[nH]1 + [H]	91.4
C-H	CN(C)c1[c]c(S)n[nH]1 + [H]	120.9
S-H	CN(C)c1cc([S])n[nH]1 + [H]	80.1
N-H	CN(C)C1=CC(S)=N[N]1 + [H]	84.0

### CC(=O)Nc1cc(C(F)(F)F)cc(Cl)n1

bond	radicals formed	bond dissociation enthalpy (kcal/mol)
C-C	[CH3] + O=[C]Nc1cc(C(F)(F)F)cc(Cl)n1	89.7
C-N	C[C]=O + [NH]c1cc(C(F)(F)F)cc(Cl)n1	88.1
C-N	CC([NH])=O + FC(F)(F)c1c[c]nc(Cl)c1	112.5
C-C	CC(=O)Nc1c[c]cc(Cl)n1 + F[C](F)F	108.1
C-F	CC(=O)Nc1cc([C](F)F)cc(Cl)n1 + [F]	117.9
C-Cl	CC(=O)Nc1cc(C(F)(F)F)c[c]n1 + [Cl]	93.2
C-H	[CH2]C(=O)Nc1cc(C(F)(F)F)cc(Cl)n1 + [H]	98.0
N-H	CC(=O)[N]c1cc(C(F)(F)F)cc(Cl)n1 + [H]	103.5
C-H	CC(=O)Nc1[c]c(C(F)(F)F)cc(Cl)n1 + [H]	116.1
C-H	CC(=O)Nc1cc(C(F)(F)F)[c]c(Cl)n1 + [H]	117.2

### CC(=O)CCCCCO

bond	radicals formed	bond dissociation enthalpy (kcal/mol)
C-C	[CH3] + O=[C]CCCCCO	85.8
C-C	C[C]=O + [CH2]CCCCO	85.3
C-C	[CH2]C(C)=O + [CH2]CCCO	85.6
C-C	[CH2]CC(C)=O + [CH2]CCO	90.6
C-C	[CH2]CCC(C)=O + [CH2]CO	90.8
C-C	[CH2]CCCC(C)=O + [CH2]O	87.6
C-O	[CH2]CCCCC(C)=O + [OH]	95.6
C-H	[CH2]C(=O)CCCCCO + [H]	96.3
C-H	CC(=O)[CH]CCCCO + [H]	91.8
C-H	CC(=O)C[CH]CCCO + [H]	97.4
C-H	CC(=O)CC[CH]CCO + [H]	96.4
C-H	CC(=O)CCC[CH]CO + [H]	99.3
C-H	CC(=O)CCCC[CH]O + [H]	94.2
O-H	CC(=O)CCCCC[O] + [H]	105.8

### Cc1c(NO)cc2cnccc2c1CC12CCCC1CCS2

bond	radicals formed	bond dissociation enthalpy (kcal/mol)
C-C	[CH3] + ONc1[c]c(CC23CCCC2CCS3)c2ccncc2c1	99.8
C-N	Cc1[c]cc2cnccc2c1CC12CCCC1CCS2 + [NH]O	84.1
N-O	Cc1c([NH])cc2cnccc2c1CC12CCCC1CCS2 + [OH]	48.3
C-C	Cc1[c]c2ccncc2cc1NO + [CH2]C12CCCC1CCS2	100.0
C-C	[CH2]c1c(C)c(NO)cc2cnccc12 + C1C[C]2SCCC2C1	69.5
C-H	[CH2]c1c(NO)cc2cnccc2c1CC12CCCC1CCS2 + [H]	88.7
N-H	Cc1c([N]O)cc2cnccc2c1CC12CCCC1CCS2 + [H]	73.5
O-H	Cc1c(N[O])cc2cnccc2c1CC12CCCC1CCS2 + [H]	72.2
C-H	Cc1c(NO)[c]c2cnccc2c1CC12CCCC1CCS2 + [H]	115.1
C-H	Cc1c(NO)cc2[c]nccc2c1CC12CCCC1CCS2 + [H]	106.1
C-H	Cc1c(NO)cc2cn[c]cc2c1CC12CCCC1CCS2 + [H]	108.7
C-H	Cc1c(NO)cc2cnc[c]c2c1CC12CCCC1CCS2 + [H]	110.4
C-H	Cc1c(NO)cc2cnccc2c1[CH]C12CCCC1CCS2 + [H]	94.9
C-H	Cc1c(NO)cc2cnccc2c1CC12[CH]CCC1CCS2 + [H]	98.0
C-H	Cc1c(NO)cc2cnccc2c1CC12C[CH]CC1CCS2 + [H]	97.7
C-H	Cc1c(NO)cc2cnccc2c1CC12CC[CH]C1CCS2 + [H]	96.3
C-H	Cc1c(NO)cc2cnccc2c1CC12CCC[C]1CCS2 + [H]	96.1
C-H	Cc1c(NO)cc2cnccc2c1CC12CCCC1[CH]CS2 + [H]	98.3
C-H	Cc1c(NO)cc2cnccc2c1CC12CCCC1C[CH]S2 + [H]	91.8

### CCc1c(SCc2cccc(Br)c2)cccc1S(C)(=O)=O

bond	radicals formed	bond dissociation enthalpy (kcal/mol)
C-C	[CH3] + [CH2]c1c(SCc2cccc(Br)c2)cccc1S(C)(=O)=O	77.9
C-C	[CH2]C + CS(=O)(=O)c1[c]c(SCc2cccc(Br)c2)ccc1	101.6
C-S	CCc1[c]cccc1S(C)(=O)=O + [S]Cc1cccc(Br)c1	90.8
C-S	CCc1c([S])cccc1S(C)(=O)=O + [CH2]c1cccc(Br)c1	59.7
C-C	[CH2]Sc1cccc(S(C)(=O)=O)c1CC + Brc1c[c]ccc1	99.4
C-Br	CCc1c(SCc2c[c]ccc2)cccc1S(C)(=O)=O + [Br]	83.0
C-S	CCc1[c]cccc1SCc1cccc(Br)c1 + C[S](=O)=O	82.0
C-S	CCc1c(SCc2cccc(Br)c2)cccc1[S](=O)=O + [CH3]	71.9
C-H	[CH2]Cc1c(SCc2cccc(Br)c2)cccc1S(C)(=O)=O + [H]	102.0
C-H	C[CH]c1c(SCc2cccc(Br)c2)cccc1S(C)(=O)=O + [H]	93.1
C-H	CCc1c(S[CH]c2cccc(Br)c2)cccc1S(C)(=O)=O + [H]	87.3
C-H	CCc1c(SCc2[c]ccc(Br)c2)cccc1S(C)(=O)=O + [H]	113.7
C-H	CCc1c(SCc2c[c]cc(Br)c2)cccc1S(C)(=O)=O + [H]	112.9
C-H	CCc1c(SCc2cc[c]c(Br)c2)cccc1S(C)(=O)=O + [H]	114.3
C-H	CCc1c(SCc2[c]c(Br)ccc2)cccc1S(C)(=O)=O + [H]	114.3
C-H	CCc1c(SCc2cccc(Br)c2)[c]ccc1S(C)(=O)=O + [H]	112.8
C-H	CCc1c(SCc2cccc(Br)c2)c[c]cc1S(C)(=O)=O + [H]	113.3
C-H	CCc1c(S(C)(=O)=O)[c]ccc1SCc1cccc(Br)c1 + [H]	114.7
C-H	[CH2]S(=O)(=O)c1cccc(SCc2cccc(Br)c2)c1CC + [H]	103.8

### CC(=O)Nc1cc(O)ccn1

bond	radicals formed	bond dissociation enthalpy (kcal/mol)
C-C	[CH3] + O=[C]Nc1cc(O)ccn1	88.9
C-N	C[C]=O + [NH]c1cc(O)ccn1	88.6
C-N	CC([NH])=O + Oc1c[c]ncc1	111.9
C-O	CC(=O)Nc1c[c]ccn1 + [OH]	113.8
C-H	[CH2]C(=O)Nc1cc(O)ccn1 + [H]	98.0
N-H	CC(=O)[N]c1cc(O)ccn1 + [H]	105.9
C-H	CC(=O)Nc1[c]c(O)ccn1 + [H]	114.5
O-H	CC(=O)Nc1cc([O])ccn1 + [H]	96.2
C-H	CC(=O)Nc1cc(O)[c]cn1 + [H]	116.0
C-H	CC(=O)Nc1cc(O)c[c]n1 + [H]	108.3

### CC(=O)C1CCCC(C(N)=O)O1

bond	radicals formed	bond dissociation enthalpy (kcal/mol)
C-C	[CH3] + NC(=O)C1CCCC([C]=O)O1	85.5
C-C	C[C]=O + NC(=O)C1CCC[CH]O1	80.2
C-C	CC(=O)C1CCC[CH]O1 + N[C]=O	86.1
C-N	CC(=O)C1CCCC([C]=O)O1 + [NH2]	101.8
C-H	[CH2]C(=O)C1CCCC(C(N)=O)O1 + [H]	96.1
C-H	CC(=O)C1[CH]CCC(C(N)=O)O1 + [H]	100.4
C-H	CC(=O)C1C[CH]CC(C(N)=O)O1 + [H]	99.4
C-H	CC(=O)C1CC[CH]C(C(N)=O)O1 + [H]	100.6
N-H	CC(=O)C1CCCC(C([NH])=O)O1 + [H]	115.9